# Calculated conformers of C[C@@H](c1snnc1[N+](=O)[O-])[C@@H]1N[C@H]2OCCCC[C@H]2O1 (isolated molecules, atoms numbered as in the SMILES, hydrogens last, machine-learned potential, ±0.004 eV)

conformer: shape, ΔE (eV)
- 1: C1-C2-C3-S4 27°; N6-C7-N8-O9 -139°; C1-C2-C11-N12 -63°, 0.000
- 2: C1-C2-C3-S4 33°; N6-C7-N8-O9 -19°; C1-C2-C11-N12 60°, 0.060
- 3: C1-C2-C3-S4 -124°; N6-C7-N8-O9 -55°; C1-C2-C11-N12 -66°, 0.082
- 4: C1-C2-C3-S4 69°; N6-C7-N8-O9 -148°; C1-C2-C11-N12 174°, 0.121
- 5: C1-C2-C3-S4 65°; N6-C7-N8-O9 34°; C1-C2-C11-N12 176°, 0.122